Computed heats of reaction (isolated molecules, 298.15 K, ±0.03 eV)

reaction	reaction enthalpy (eV)
COc1cn[nH]c1 + chlorine (ClCl) ⇌ COc1c[nH]nc1Cl + hydrogen chloride (Cl)	-1.167
COc1cn[nH]c1 + nitric acid (O[N+](=O)[O-]) ⇌ COc1c[nH]nc1[N+](=O)[O-] + water (O)	-1.043
Cc1ccccc1CCCc1nnnc2ccccc12 + methane (C) ⇌ CCc1ccccc1C + CCc1nnnc2ccccc12	0.215
Cc1ccccc1CCCc1nnnc2ccccc12 + chlorine (ClCl) ⇌ Cc1ccccc1C(Cl)CCc1nnnc2ccccc12 + hydrogen chloride (Cl)	-1.335
CN(C)c1ccc(CN)cc1 + chlorine (ClCl) ⇌ CN(C)c1ccc(CN)cc1Cl + hydrogen chloride (Cl)	-1.207
CN(C)c1ccc(CN)cc1 + chlorine (ClCl) ⇌ CN(C)c1ccc(C(N)Cl)cc1 + hydrogen chloride (Cl)	-1.510
C#CC1CCC(c2ccc(OC)cc2)C1 + nitric acid (O[N+](=O)[O-]) ⇌ C#CC1CCC(c2ccc(OC)c([N+](=O)[O-])c2)C1 + water (O)	-1.120
C#CC1CCC(c2ccc(OC)cc2)C1 + chlorine (ClCl) ⇌ C#CC1CCC(c2ccc(OC)cc2Cl)C1 + hydrogen chloride (Cl)	-1.279
CS(=O)(=O)C1CCN(N)CC1 + chlorine (ClCl) ⇌ NN1CCC(S(=O)(=O)CCl)CC1 + hydrogen chloride (Cl)	-1.016
CS(=O)(=O)C1CCN(N)CC1 + chlorine (ClCl) ⇌ CS(=O)(=O)C1(Cl)CCN(N)CC1 + hydrogen chloride (Cl)	-1.242
CN(C)CCCc1ccc([N+](=O)[O-])cc1 + chlorine (ClCl) ⇌ CN(C)C(Cl)CCc1ccc([N+](=O)[O-])cc1 + hydrogen chloride (Cl)	-1.557
CN(C)CCCc1ccc([N+](=O)[O-])cc1 + chlorine (ClCl) ⇌ CN(CCl)CCCc1ccc([N+](=O)[O-])cc1 + hydrogen chloride (Cl)	-1.435
FC(F)(F)c1ccc(C=CCl)cc1 + hydrogen ([H][H]) ⇌ FC(F)(F)c1ccc(CCCl)cc1	-1.234
FC(F)(F)c1ccc(C=CCl)cc1 + hydrogen bromide (Br) ⇌ FC(F)(F)c1ccc(CC(Cl)Br)cc1	-0.556
CCOC1CCSCC1 + hydrogen peroxide (OO) ⇌ CCOC1CCS(=O)CC1 + water (O)	-2.338
CCOC1CCSCC1 + methane (C) ⇌ ethane (CC) + COC1CCSCC1	0.256
NCN1CCN(CO)CC1 + chlorine (ClCl) ⇌ NCN1CCN(C(O)Cl)CC1 + hydrogen chloride (Cl)	-1.583
NCN1CCN(CO)CC1 ⇌ NCN1CCN(C=O)CC1 + hydrogen ([H][H])	0.071
CS(=O)(=O)c1cc(Cl)nnn1 + nitric acid (O[N+](=O)[O-]) ⇌ CS(=O)(=O)c1nnnc(Cl)c1[N+](=O)[O-] + water (O)	-0.568
CS(=O)(=O)c1cc(Cl)nnn1 + chlorine (ClCl) ⇌ CS(=O)(=O)c1nnnc(Cl)c1Cl + hydrogen chloride (Cl)	-1.010
Nc1c[nH]c(NO)c1 + nitric acid (O[N+](=O)[O-]) ⇌ Nc1c[nH]c(NO)c1[N+](=O)[O-] + water (O)	-1.613
Nc1c[nH]c(NO)c1 + chlorine (ClCl) ⇌ Nc1cc(NO)[nH]c1Cl + hydrogen chloride (Cl)	-1.217